**Bond lengths and angles of C#Cc1coc(Cc2ccccc2)n1, computed (isolated molecules, atoms numbered as in the SMILES, hydrogens last)**

{"bond": "C1#C2", "length_angstrom": 1.206}
{"bond": "C2-C3", "length_angstrom": 1.419}
{"bond": "C3:C4", "length_angstrom": 1.354}
{"bond": "C4:O5", "length_angstrom": 1.361}
{"bond": "O5:C6", "length_angstrom": 1.358}
{"bond": "C6-C7", "length_angstrom": 1.485}
{"bond": "C7-C8", "length_angstrom": 1.512}
{"bond": "C8:C9", "length_angstrom": 1.395}
{"bond": "C9:C10", "length_angstrom": 1.389}
{"bond": "C10:C11", "length_angstrom": 1.392}
{"bond": "C11:C12", "length_angstrom": 1.389}
{"bond": "C12:C13", "length_angstrom": 1.392}
{"bond": "C6:N14", "length_angstrom": 1.291}
{"bond": "N14:C3", "length_angstrom": 1.398}
{"bond": "C13:C8", "length_angstrom": 1.391}

{"angle": "C1-C2-C3", "value_degrees": 179.5}
{"angle": "C2-C3-C4", "value_degrees": 128.2}
{"angle": "C2-C3-N14", "value_degrees": 123.1}
{"angle": "C4-C3-N14", "value_degrees": 108.7}
{"angle": "C3-C4-O5", "value_degrees": 108.1}
{"angle": "C4-O5-C6", "value_degrees": 104.6}
{"angle": "O5-C6-C7", "value_degrees": 117.4}
{"angle": "O5-C6-N14", "value_degrees": 114.3}
{"angle": "C7-C6-N14", "value_degrees": 128.2}
{"angle": "C6-C7-C8", "value_degrees": 111.5}
{"angle": "C7-C8-C9", "value_degrees": 119.8}
{"angle": "C7-C8-C13", "value_degrees": 121.0}
{"angle": "C9-C8-C13", "value_degrees": 119.2}
{"angle": "C8-C9-C10", "value_degrees": 120.4}